**Bond strengths, calculated (gas phase, 298.15 K, ±0.5 kcal/mol)**

OCCC=CCC1CC1:

| bond | radicals formed | bond dissociation enthalpy (kcal/mol) |
| --- | --- | --- |
| C-H | OCCC=CCC1[CH]C1 + hydrogen atom ([H]) | 108.8 |
| C-H | OCCC=[C]CC1CC1 + hydrogen atom ([H]) | 108.6 |
| C-H | OCC[C]=CCC1CC1 + hydrogen atom ([H]) | 108.4 |
| C-H | OCCC=CC[C]1CC1 + hydrogen atom ([H]) | 106.5 |
| O-H | [O]CCC=CCC1CC1 + hydrogen atom ([H]) | 106.4 |
| C-C | [CH2]CO + [CH]=CCC1CC1 | 102.5 |
| C-C | [CH]=CCCO + [CH2]C1CC1 | 98.6 |
| C-O | hydroxyl radical ([OH]) + [CH2]CC=CCC1CC1 | 95.8 |
| C-H | O[CH]CC=CCC1CC1 + hydrogen atom ([H]) | 94.7 |
| C-H | OC[CH]C=CCC1CC1 + hydrogen atom ([H]) | 88.2 |
| C-C | [CH2]C=CCCO + [CH]1CC1 | 84.5 |
| C-H | OCCC=C[CH]C1CC1 + hydrogen atom ([H]) | 83.9 |
| C-C | [CH2]O + [CH2]C=CCC1CC1 | 73.3 |

OCCC=CCCO:

| bond | radicals formed | bond dissociation enthalpy (kcal/mol) |
| --- | --- | --- |
| C-H | OCC[C]=CCCO + hydrogen atom ([H]) | 107.9 |
| O-H | [O]CCC=CCCO + hydrogen atom ([H]) | 105.8 |
| C-C | [CH2]CO + [CH]=CCCO | 102.8 |
| C-O | hydroxyl radical ([OH]) + [CH2]CC=CCCO | 95.8 |
| C-H | O[CH]CC=CCCO + hydrogen atom ([H]) | 94.7 |
| C-H | OC[CH]C=CCCO + hydrogen atom ([H]) | 89.1 |
| C-C | [CH2]O + [CH2]C=CCCO | 73.7 |

SCC=CCS:

| bond | radicals formed | bond dissociation enthalpy (kcal/mol) |
| --- | --- | --- |
| C-H | SC[C]=CCS + hydrogen atom ([H]) | 108.6 |
| C-C | [CH2]S + [CH]=CCS | 95.7 |
| S-H | [S]CC=CCS + hydrogen atom ([H]) | 87.7 |
| C-H | S[CH]C=CCS + hydrogen atom ([H]) | 82.3 |
| C-S | sulfanyl radical ([SH]) + [CH2]C=CCS | 60.2 |

BrCC=NCBr:

| bond | radicals formed | bond dissociation enthalpy (kcal/mol) |
| --- | --- | --- |
| C-H | BrC[C]=NCBr + hydrogen atom ([H]) | 100.1 |
| C-C | [CH2]Br + [CH]=NCBr | 90.4 |
| C-H | Br[CH]C=NCBr + hydrogen atom ([H]) | 88.0 |
| C-H | Br[CH]N=CCBr + hydrogen atom ([H]) | 85.5 |
| C-N | [N]=CCBr + [CH2]Br | 74.9 |
| C-Br | bromine atom ([Br]) + [CH2]C=NCBr | 57.8 |
| C-Br | [CH2]N=CCBr + bromine atom ([Br]) | 56.4 |

BrCC=NCC1CC1:

| bond | radicals formed | bond dissociation enthalpy (kcal/mol) |
| --- | --- | --- |
| C-H | BrCC=NCC1[CH]C1 + hydrogen atom ([H]) | 108.8 |
| C-H | BrCC=NC[C]1CC1 + hydrogen atom ([H]) | 107.2 |
| C-H | BrC[C]=NCC1CC1 + hydrogen atom ([H]) | 98.9 |
| C-C | [CH2]Br + [CH]=NCC1CC1 | 89.2 |
| C-H | Br[CH]C=NCC1CC1 + hydrogen atom ([H]) | 88.9 |
| C-C | [CH2]N=CCBr + [CH]1CC1 | 86.4 |
| C-H | BrCC=N[CH]C1CC1 + hydrogen atom ([H]) | 83.8 |
| C-N | [N]=CCBr + [CH2]C1CC1 | 74.5 |
| C-Br | bromine atom ([Br]) + [CH2]C=NCC1CC1 | 59.2 |

C#CCC=NCC(=O)O:

| bond | radicals formed | bond dissociation enthalpy (kcal/mol) |
| --- | --- | --- |
| C-H | [C]#CCC=NCC(=O)O + hydrogen atom ([H]) | 133.8 |
| C-C | [C]#C + [CH2]C=NCC(=O)O | 112.2 |
| O-H | C#CCC=NCC([O])=O + hydrogen atom ([H]) | 110.7 |
| C-O | C#CCC=NC[C]=O + hydroxyl radical ([OH]) | 109.5 |
| C-H | C#CC[C]=NCC(=O)O + hydrogen atom ([H]) | 99.3 |
| C-H | C#CCC=N[CH]C(=O)O + hydrogen atom ([H]) | 84.1 |
| C-H | C#C[CH]C=NCC(=O)O + hydrogen atom ([H]) | 81.9 |
| C-C | C#C[CH2] + [CH]=NCC(=O)O | 79.7 |
| C-C | C#CCC=N[CH2] + O=[C]O | 79.5 |
| C-N | C#CCC=[N] + [CH2]C(=O)O | 70.4 |

C#CCC=NCC(C)=O:

| bond | radicals formed | bond dissociation enthalpy (kcal/mol) |
| --- | --- | --- |
| C-H | [C]#CCC=NCC(C)=O + hydrogen atom ([H]) | 133.6 |
| C-C | [C]#C + [CH2]C=NCC(C)=O | 112.6 |
| C-H | C#CC[C]=NCC(C)=O + hydrogen atom ([H]) | 99.1 |
| C-H | C#CCC=NCC([CH2])=O + hydrogen atom ([H]) | 95.8 |
| C-C | C#CCC=NC[C]=O + methyl radical ([CH3]) | 85.7 |
| C-H | C#CCC=N[CH]C(C)=O + hydrogen atom ([H]) | 81.9 |
| C-H | C#C[CH]C=NCC(C)=O + hydrogen atom ([H]) | 80.6 |
| C-C | C#C[CH2] + [CH]=NCC(C)=O | 79.0 |
| C-C | C#CCC=N[CH2] + acetyl radical (C[C]=O) | 71.2 |
| C-N | C#CCC=[N] + [CH2]C(C)=O | 69.4 |

C#CCC=NCC=C:

| bond | radicals formed | bond dissociation enthalpy (kcal/mol) |
| --- | --- | --- |
| C-H | [C]#CCC=NCC=C + hydrogen atom ([H]) | 133.4 |
| C-C | [C]#C + [CH2]C=NCC=C | 113.1 |
| C-H | [CH]=CCN=CCC#C + hydrogen atom ([H]) | 111.2 |
| C-H | C#CCC=NC[C]=C + hydrogen atom ([H]) | 108.9 |
| C-H | C#CC[C]=NCC=C + hydrogen atom ([H]) | 98.7 |
| C-C | C#CCC=N[CH2] + vinyl radical ([CH]=C) | 88.7 |
| C-H | C#C[CH]C=NCC=C + hydrogen atom ([H]) | 80.8 |
| C-C | C#C[CH2] + [CH]=NCC=C | 78.3 |
| C-H | C#CCC=N[CH]C=C + hydrogen atom ([H]) | 77.5 |
| C-N | C#CCC=[N] + allyl radical ([CH2]C=C) | 61.0 |